Calculated conformers (isolated molecules, atoms numbered as in the SMILES, hydrogens last, machine-learned potential, ±0.4 kJ/mol)

C=C[C@H](C=O)C[C@H](C=C)C1CCC1

{"conformer": "1", "shape": "C1-C2-C3-C4 -126°; C2-C3-C4-O5 -10°; C2-C3-C6-C7 -67°; C3-C6-C7-C8 -66°; C6-C7-C8-C9 121°", "energy_above_the_lowest_kj_per_mol": 0.0}
{"conformer": "2", "shape": "C1-C2-C3-C4 -109°; C2-C3-C4-O5 -96°; C2-C3-C6-C7 -158°; C3-C6-C7-C8 -58°; C6-C7-C8-C9 120°", "energy_above_the_lowest_kj_per_mol": 1.7}
{"conformer": "3", "shape": "C1-C2-C3-C4 -108°; C2-C3-C4-O5 -120°; C2-C3-C6-C7 -64°; C3-C6-C7-C8 -61°; C6-C7-C8-C9 122°", "energy_above_the_lowest_kj_per_mol": 2.3}
{"conformer": "4", "shape": "C1-C2-C3-C4 -107°; C2-C3-C4-O5 -123°; C2-C3-C6-C7 -64°; C3-C6-C7-C8 -68°; C6-C7-C8-C9 -16°", "energy_above_the_lowest_kj_per_mol": 3.2}
{"conformer": "5", "shape": "C1-C2-C3-C4 25°; C2-C3-C4-O5 -98°; C2-C3-C6-C7 -155°; C3-C6-C7-C8 -57°; C6-C7-C8-C9 120°", "energy_above_the_lowest_kj_per_mol": 4.7}

C=C[C@H](C=O)C[C@@H](C=C)C1CCC1

{"conformer": "1", "shape": "C1-C2-C3-C4 -107°; C2-C3-C4-O5 -112°; C2-C3-C6-C7 -171°; C3-C6-C7-C8 64°; C6-C7-C8-C9 -121°", "energy_above_the_lowest_kj_per_mol": 0.0}
{"conformer": "2", "shape": "C1-C2-C3-C4 -107°; C2-C3-C4-O5 -109°; C2-C3-C6-C7 -172°; C3-C6-C7-C8 60°; C6-C7-C8-C9 -125°", "energy_above_the_lowest_kj_per_mol": 5.6}
{"conformer": "3", "shape": "C1-C2-C3-C4 -103°; C2-C3-C4-O5 -123°; C2-C3-C6-C7 -65°; C3-C6-C7-C8 168°; C6-C7-C8-C9 -121°", "energy_above_the_lowest_kj_per_mol": 6.6}
{"conformer": "4", "shape": "C1-C2-C3-C4 118°; C2-C3-C4-O5 -121°; C2-C3-C6-C7 -167°; C3-C6-C7-C8 69°; C6-C7-C8-C9 -119°", "energy_above_the_lowest_kj_per_mol": 6.9}
{"conformer": "5", "shape": "C1-C2-C3-C4 -134°; C2-C3-C4-O5 14°; C2-C3-C6-C7 55°; C3-C6-C7-C8 67°; C6-C7-C8-C9 -120°", "energy_above_the_lowest_kj_per_mol": 9.7}

CC(C)[C@H]1CCCC[C@H]1C1CC1

{"conformer": "1", "shape": "C1-C2-C4-C5 29°; C8-C9-C10-C11 -155°; C2 on C4 axial; C10 on C9 equatorial", "energy_above_the_lowest_kj_per_mol": 0.0}
{"conformer": "2", "shape": "C1-C2-C4-C5 40°; C8-C9-C10-C11 -52°; C2 on C4 axial; C10 on C9 equatorial", "energy_above_the_lowest_kj_per_mol": 7.3}
{"conformer": "3", "shape": "C1-C2-C4-C5 173°; C8-C9-C10-C11 -72°", "energy_above_the_lowest_kj_per_mol": 12.7}
{"conformer": "4", "shape": "C1-C2-C4-C5 -64°; C8-C9-C10-C11 -155°", "energy_above_the_lowest_kj_per_mol": 15.2}
{"conformer": "5", "shape": "C1-C2-C4-C5 148°; C8-C9-C10-C11 -48°; C2 on C4 axial; C10 on C9 equatorial", "energy_above_the_lowest_kj_per_mol": 18.5}

CC(C)[C@H]1CCCC[C@@H]1C1CC1

{"conformer": "1", "shape": "C1-C2-C4-C5 68°; C8-C9-C10-C11 72°; C2 on C4 equatorial; C10 on C9 equatorial", "energy_above_the_lowest_kj_per_mol": 0.0}
{"conformer": "2", "shape": "C1-C2-C4-C5 52°; C8-C9-C10-C11 153°; C2 on C4 axial; C10 on C9 axial", "energy_above_the_lowest_kj_per_mol": 8.4}
{"conformer": "3", "shape": "C1-C2-C4-C5 156°; C8-C9-C10-C11 64°; C2 on C4 equatorial; C10 on C9 equatorial", "energy_above_the_lowest_kj_per_mol": 10.3}
{"conformer": "4", "shape": "C1-C2-C4-C5 146°; C8-C9-C10-C11 73°; C2 on C4 equatorial; C10 on C9 equatorial", "energy_above_the_lowest_kj_per_mol": 12.0}
{"conformer": "5", "shape": "C1-C2-C4-C5 142°; C8-C9-C10-C11 -45°; C2 on C4 equatorial; C10 on C9 equatorial", "energy_above_the_lowest_kj_per_mol": 19.9}

CC(C)(C)C[C@H](O)CS

{"conformer": "1", "shape": "C1-C2-C5-C6 -58°; C2-C5-C6-O7 -72°; C5-C6-O7-H22 -168°; C5-C6-C8-S9 175°; C6-C8-S9-H25 67°", "energy_above_the_lowest_kj_per_mol": 0.0}
{"conformer": "2", "shape": "C1-C2-C5-C6 65°; C2-C5-C6-O7 -73°; C5-C6-O7-H22 179°; C5-C6-C8-S9 175°; C6-C8-S9-H25 -85°", "energy_above_the_lowest_kj_per_mol": 3.0}
{"conformer": "3", "shape": "C1-C2-C5-C6 178°; C2-C5-C6-O7 -75°; C5-C6-O7-H22 -72°; C5-C6-C8-S9 67°; C6-C8-S9-H25 -71°", "energy_above_the_lowest_kj_per_mol": 3.9}
{"conformer": "4", "shape": "C1-C2-C5-C6 -56°; C2-C5-C6-O7 -141°; C5-C6-O7-H22 -172°; C5-C6-C8-S9 178°; C6-C8-S9-H25 67°", "energy_above_the_lowest_kj_per_mol": 4.5}
{"conformer": "5", "shape": "C1-C2-C5-C6 -82°; C2-C5-C6-O7 -171°; C5-C6-O7-H22 -72°; C5-C6-C8-S9 64°; C6-C8-S9-H25 -74°", "energy_above_the_lowest_kj_per_mol": 7.9}

FC(F)(F)[C@H]1CCCSCC1

{"conformer": "1", "shape": "F1-C2-C5-C6 -59°", "energy_above_the_lowest_kj_per_mol": 0.0}
{"conformer": "2", "shape": "F1-C2-C5-C6 58°", "energy_above_the_lowest_kj_per_mol": 6.3}
{"conformer": "3", "shape": "F1-C2-C5-C6 170°", "energy_above_the_lowest_kj_per_mol": 11.1}
{"conformer": "4", "shape": "F1-C2-C5-C6 174°", "energy_above_the_lowest_kj_per_mol": 11.9}
{"conformer": "5", "shape": "F1-C2-C5-C6 178°", "energy_above_the_lowest_kj_per_mol": 21.9}